Calculated bond dissociation enthalpies (isolated molecules, 298.15 K, ±0.6 kcal/mol)

COP(=O)(OC)C1CCCC1Cc1ccccc1

bond: radicals formed | bond dissociation enthalpy (kcal/mol)
- C-H: COP(=O)(OC)C1CCCC1Cc1cc[c]cc1 + hydrogen atom, [H] | 112.7
- C-H: COP(=O)(OC)C1CCCC1Cc1[c]cccc1 + hydrogen atom, [H] | 112.4
- C-H: COP(=O)(OC)C1CCCC1Cc1c[c]ccc1 + hydrogen atom, [H] | 112.3
- O-P: methoxy radical, C[O] + CO[P](=O)C1CCCC1Cc1ccccc1 | 109.3
- C-C: [CH2]C1CCCC1P(=O)(OC)OC + phenyl radical, [c]1ccccc1 | 104.2
- C-H: [CH2]OP(=O)(OC)C1CCCC1Cc1ccccc1 + hydrogen atom, [H] | 98.8
- C-H: COP(=O)(OC)C1CC[CH]C1Cc1ccccc1 + hydrogen atom, [H] | 97.3
- C-H: COP(=O)(OC)C1[CH]CCC1Cc1ccccc1 + hydrogen atom, [H] | 96.7
- C-H: COP(=O)(OC)C1C[CH]CC1Cc1ccccc1 + hydrogen atom, [H] | 96.7
- C-H: COP(=O)(OC)C1CCC[C]1Cc1ccccc1 + hydrogen atom, [H] | 94.1
- C-H: COP(=O)(OC)[C]1CCCC1Cc1ccccc1 + hydrogen atom, [H] | 93.9
- C-P: CO[P](=O)OC + [CH]1CCCC1Cc1ccccc1 | 90.3
- C-O: methyl radical, [CH3] + COP([O])(=O)C1CCCC1Cc1ccccc1 | 89.9
- C-H: COP(=O)(OC)C1CCCC1[CH]c1ccccc1 + hydrogen atom, [H] | 87.8
- C-C: COP(=O)(OC)C1[CH]CCC1 + benzyl radical, [CH2]c1ccccc1 | 75.3

COP(=O)(OC)C1CCCC1N(C)C

- O-P: methoxy radical, C[O] + CO[P](=O)C1CCCC1N(C)C | 109.0
- C-H: [CH2]OP(=O)(OC)C1CCCC1N(C)C + hydrogen atom, [H] | 98.4
- C-H: COP(=O)(OC)C1CC[CH]C1N(C)C + hydrogen atom, [H] | 98.4
- C-H: COP(=O)(OC)C1C[CH]CC1N(C)C + hydrogen atom, [H] | 97.0
- C-H: COP(=O)(OC)C1[CH]CCC1N(C)C + hydrogen atom, [H] | 96.0
- C-H: COP(=O)(OC)[C]1CCCC1N(C)C + hydrogen atom, [H] | 93.7
- C-H: [CH2]N(C)C1CCCC1P(=O)(OC)OC + hydrogen atom, [H] | 91.9
- C-P: CO[P](=O)OC + CN(C)C1[CH]CCC1 | 89.5
- C-H: COP(=O)(OC)C1CCC[C]1N(C)C + hydrogen atom, [H] | 88.5
- C-O: methyl radical, [CH3] + COP([O])(=O)C1CCCC1N(C)C | 79.5
- C-N: C[N]C1CCCC1P(=O)(OC)OC + methyl radical, [CH3] | 77.1
- C-N: COP(=O)(OC)C1[CH]CCC1 + C[N]C | 76.2

COP(=O)(OC)C1CCCC1S

- O-P: methoxy radical, C[O] + CO[P](=O)C1CCCC1S | 109.1
- C-H: [CH2]OP(=O)(OC)C1CCCC1S + hydrogen atom, [H] | 99.1
- C-H: COP(=O)(OC)C1C[CH]CC1S + hydrogen atom, [H] | 98.4
- C-H: COP(=O)(OC)C1CC[CH]C1S + hydrogen atom, [H] | 97.2
- C-H: COP(=O)(OC)C1[CH]CCC1S + hydrogen atom, [H] | 96.7
- C-H: COP(=O)(OC)[C]1CCCC1S + hydrogen atom, [H] | 91.3
- C-H: COP(=O)(OC)C1CCC[C]1S + hydrogen atom, [H] | 88.5
- C-P: CO[P](=O)OC + SC1[CH]CCC1 | 88.4
- S-H: COP(=O)(OC)C1CCCC1[S] + hydrogen atom, [H] | 87.5
- C-O: methyl radical, [CH3] + COP([O])(=O)C1CCCC1S | 83.4
- C-S: COP(=O)(OC)C1[CH]CCC1 + sulfanyl radical, [SH] | 71.7

COP(=O)(OC)OC1CCCC1

- O-P: CO[P](=O)OC + [O]C1CCCC1 | 113.3
- O-P: methoxy radical, C[O] + CO[P](=O)OC1CCCC1 | 112.8
- C-H: [CH2]OP(=O)(OC)OC1CCCC1 + hydrogen atom, [H] | 99.7
- C-H: COP(=O)(OC)O[C]1CCCC1 + hydrogen atom, [H] | 97.7
- C-H: COP(=O)(OC)OC1[CH]CCC1 + hydrogen atom, [H] | 97.5
- C-H: COP(=O)(OC)OC1C[CH]CC1 + hydrogen atom, [H] | 96.8
- C-O: COP([O])(=O)OC + [CH]1CCCC1 | 91.9
- C-O: methyl radical, [CH3] + COP([O])(=O)OC1CCCC1 | 89.7